Conformers (calculated, gas phase, atoms numbered as in the SMILES, hydrogens last, from a machine-learned potential, ±0.4 kJ/mol):

NC[C@@H]1CC[C@H](C=O)[C@H](CO)C1:

conformer: shape, energy above the lowest (kJ/mol)
1: H13-N1-C2-C3 -75°; N1-C2-C3-C4 -175°; C5-C6-C7-O8 163°; C6-C9-C10-O11 48°; C9-C10-O11-H27 -80°; C2 on C3 equatorial; C7 on C6 axial; C10 on C9 equatorial; hydrogen bond O11-H···O8 2.13 Å, 0.0
2: H13-N1-C2-C3 55°; N1-C2-C3-C4 -176°; C5-C6-C7-O8 -137°; C6-C9-C10-O11 -89°; C9-C10-O11-H27 54°; C2 on C3 equatorial; C7 on C6 axial; C10 on C9 equatorial; hydrogen bond O11-H···O8 1.88 Å, 0.7
3: H13-N1-C2-C3 -173°; N1-C2-C3-C4 -174°; C5-C6-C7-O8 -2°; C6-C9-C10-O11 50°; C9-C10-O11-H27 175°; C2 on C3 equatorial; C7 on C6 axial; C10 on C9 equatorial, 3.4
4: H13-N1-C2-C3 56°; N1-C2-C3-C4 -175°; C5-C6-C7-O8 -126°; C6-C9-C10-O11 163°; C9-C10-O11-H27 169°; C2 on C3 equatorial; C7 on C6 axial; C10 on C9 equatorial, 5.6
5: H13-N1-C2-C3 -56°; N1-C2-C3-C4 -63°; C5-C6-C7-O8 -127°; C6-C9-C10-O11 49°; C9-C10-O11-H27 -113°; C2 on C3 equatorial; C7 on C6 axial; C10 on C9 equatorial, 6.4

NC[C@@H]1CC[C@@H](CO)C[C@H]1Br:

1: H12-N1-C2-C3 -160°; N1-C2-C3-C4 71°; C5-C6-C7-O8 -176°; C6-C7-O8-H24 -178°; C2 on C3 equatorial; C7 on C6 equatorial; Br11 on C10 equatorial, 0.0
2: H12-N1-C2-C3 -158°; N1-C2-C3-C4 71°; C5-C6-C7-O8 -174°; C6-C7-O8-H24 -71°; C2 on C3 equatorial; C7 on C6 equatorial; Br11 on C10 equatorial, 0.8
3: H12-N1-C2-C3 79°; N1-C2-C3-C4 -60°; C5-C6-C7-O8 -175°; C6-C7-O8-H24 -178°; C2 on C3 equatorial; C7 on C6 equatorial; Br11 on C10 equatorial, 4.0
4: H12-N1-C2-C3 -162°; N1-C2-C3-C4 -59°; C5-C6-C7-O8 -63°; C6-C7-O8-H24 71°; C2 on C3 equatorial; C7 on C6 equatorial; Br11 on C10 equatorial, 4.8
5: H12-N1-C2-C3 59°; N1-C2-C3-C4 -61°; C5-C6-C7-O8 -61°; C6-C7-O8-H24 180°; C2 on C3 equatorial; C7 on C6 equatorial; Br11 on C10 equatorial, 5.3

NC[C@@H]1CC[C@H](CO)C[C@@H]1Br:

1: H12-N1-C2-C3 172°; N1-C2-C3-C4 -65°; C5-C6-C7-O8 -63°; C6-C7-O8-H24 -179°; C2 on C3 axial; C7 on C6 equatorial; Br11 on C10 equatorial, 0.0
2: H12-N1-C2-C3 79°; N1-C2-C3-C4 -59°; C5-C6-C7-O8 -62°; C6-C7-O8-H24 -178°; C2 on C3 axial; C7 on C6 equatorial; Br11 on C10 equatorial, 1.3
3: H12-N1-C2-C3 -165°; N1-C2-C3-C4 -60°; C5-C6-C7-O8 61°; C6-C7-O8-H24 -180°; C2 on C3 axial; C7 on C6 equatorial; Br11 on C10 equatorial, 1.5
4: H12-N1-C2-C3 -58°; N1-C2-C3-C4 -64°; C5-C6-C7-O8 175°; C6-C7-O8-H24 179°; C2 on C3 axial; C7 on C6 equatorial; Br11 on C10 equatorial, 2.5
5: H12-N1-C2-C3 53°; N1-C2-C3-C4 178°; C5-C6-C7-O8 71°; C6-C7-O8-H24 -79°; C2 on C3 equatorial; C7 on C6 axial; Br11 on C10 axial, 5.5

NC[C@@H]1CC[C@H](CO)C[C@H]1Br:

1: H12-N1-C2-C3 155°; N1-C2-C3-C4 63°; C5-C6-C7-O8 174°; C6-C7-O8-H24 175°; C2 on C3 equatorial; C7 on C6 axial; Br11 on C10 equatorial, 0.0
2: H12-N1-C2-C3 156°; N1-C2-C3-C4 63°; C5-C6-C7-O8 62°; C6-C7-O8-H24 -70°; C2 on C3 equatorial; C7 on C6 axial; Br11 on C10 equatorial, 1.4
3: H12-N1-C2-C3 170°; N1-C2-C3-C4 -64°; C5-C6-C7-O8 64°; C6-C7-O8-H24 -70°; C2 on C3 equatorial; C7 on C6 axial; Br11 on C10 equatorial, 4.4
4: H12-N1-C2-C3 -54°; N1-C2-C3-C4 70°; C5-C6-C7-O8 173°; C6-C7-O8-H24 70°; C2 on C3 equatorial; C7 on C6 axial; Br11 on C10 equatorial, 4.8
5: H12-N1-C2-C3 -57°; N1-C2-C3-C4 -148°; C5-C6-C7-O8 61°; C6-C7-O8-H24 179°; C2 on C3 equatorial; C7 on C6 axial; Br11 on C10 equatorial, 7.9

O=C(O)[C@@H]1C[C@@H](c2ccccc2)CC[C@H]1CO:

1: O1-C2-O3-H18 1°; O1-C2-C4-C5 132°; C5-C6-C7-C8 60°; C14-C15-C16-O17 -178°; C15-C16-O17-H35 65°; C2 on C4 axial; C7 on C6 equatorial; C16 on C15 axial, 0.0
2: O1-C2-O3-H18 0°; O1-C2-C4-C5 129°; C5-C6-C7-C8 22°; C14-C15-C16-O17 -179°; C15-C16-O17-H35 178°; C2 on C4 axial; C7 on C6 equatorial; C16 on C15 axial, 2.9
3: O1-C2-O3-H18 1°; O1-C2-C4-C5 134°; C5-C6-C7-C8 -120°; C14-C15-C16-O17 -60°; C15-C16-O17-H35 -60°; C2 on C4 axial; C7 on C6 equatorial; C16 on C15 axial, 3.3
4: O1-C2-O3-H18 0°; O1-C2-C4-C5 -1°; C5-C6-C7-C8 -113°; C14-C15-C16-O17 66°; C15-C16-O17-H35 179°; C2 on C4 axial; C7 on C6 equatorial; C16 on C15 axial, 7.9
5: O1-C2-O3-H18 1°; O1-C2-C4-C5 107°; C5-C6-C7-C8 -126°; C14-C15-C16-O17 173°; C15-C16-O17-H35 51°, 10.7

O=C(O)[C@@H]1C[C@H](c2ccccc2)CC[C@@H]1CO:

1: O1-C2-O3-H18 2°; O1-C2-C4-C5 36°; C5-C6-C7-C8 119°; C14-C15-C16-O17 161°; C15-C16-O17-H35 85°; C2 on C4 equatorial; C7 on C6 equatorial; C16 on C15 axial; hydrogen bond O17-H···O1 2.10 Å, 0.0
2: O1-C2-O3-H18 0°; O1-C2-C4-C5 15°; C5-C6-C7-C8 -61°; C14-C15-C16-O17 58°; C15-C16-O17-H35 177°; C2 on C4 equatorial; C7 on C6 equatorial; C16 on C15 axial, 4.4
3: O1-C2-O3-H18 1°; O1-C2-C4-C5 152°; C5-C6-C7-C8 -63°; C14-C15-C16-O17 62°; C15-C16-O17-H35 70°; C2 on C4 equatorial; C7 on C6 equatorial; C16 on C15 axial, 7.3
4: O1-C2-O3-H18 0°; O1-C2-C4-C5 154°; C5-C6-C7-C8 119°; C14-C15-C16-O17 -70°; C15-C16-O17-H35 -175°; C2 on C4 equatorial; C7 on C6 equatorial; C16 on C15 axial, 10.8
5: O1-C2-O3-H18 -3°; O1-C2-C4-C5 -160°; C5-C6-C7-C8 -58°; C14-C15-C16-O17 166°; C15-C16-O17-H35 168°; C2 on C4 equatorial; C7 on C6 equatorial; C16 on C15 axial, 12.3